## Deprotonation enthalpies (computed, isolated molecules, 298.15 K, ±0.03 eV)

### CS(=O)(=O)c1cccc(C(=O)CC=O)c1

ion formed: atom; deprotonation enthalpy (eV)
CS(=O)(=O)c1cccc(C(=O)[CH-]C=O)c1: C; 14.163
[CH2-]S(=O)(=O)c1cccc(C(=O)CC=O)c1: C; 15.408

### CS(=O)(=O)c1cccc(C(=O)CCN)c1

CS(=O)(=O)c1cccc(C(=O)[CH-]CN)c1: C; 15.153
[CH2-]S(=O)(=O)c1cccc(C(=O)CCN)c1: C; 15.520
CS(=O)(=O)c1cccc(C(=O)CC[NH-])c1: N; 16.091

### CS(=O)(=O)c1cccc(C(=O)CCO)c1

CS(=O)(=O)c1cccc(C(=O)[CH-]CO)c1: C; 14.910
CS(=O)(=O)c1cccc(C(=O)CC[O-])c1: O; 15.239
[CH2-]S(=O)(=O)c1cccc(C(=O)CCO)c1: C; 15.429

### CS(=O)(=O)c1cccc(C(=O)CO)c1

CS(=O)(=O)c1cccc(C(=O)[CH-]O)c1: C; 14.912
[CH2-]S(=O)(=O)c1cccc(C(=O)CO)c1: C; 15.386
CS(=O)(=O)c1cccc(C(=O)C[O-])c1: O; 15.426